Bonds broken and formed, calculated (isolated molecules, 298.15 K, bond dissociation enthalpies in kJ/mol, ±2 kJ/mol)

COC(C)=NCCC#N + water (O) -> COC(C)=NCCO + hydrogen cyanide (C#N): ΔH 74.9 kJ/mol
  broken: C-C in COC(C)=NCCC#N 513.7, O-H in water (O) 496.4
  formed: C-O in COC(C)=NCCO 406.9, C-H in hydrogen cyanide (C#N) 528.3